## Enthalpies of homolysis (calculated, gas phase, 298.15 K, ±3 kJ/mol)

### CS(=O)(=O)COc1cccc(O)c1

bond,radicals formed,enthalpy of homolysis (kJ/mol)
C-S,[CH3] (methyl radical) + O=[S](=O)COc1cccc(O)c1,300
C-S,C[S](=O)=O + [CH2]Oc1cccc(O)c1,277
C-O,[CH2]S(C)(=O)=O + [O]c1cccc(O)c1,274
C-O,CS(=O)(=O)C[O] + Oc1c[c]ccc1,429
C-O,CS(=O)(=O)COc1c[c]ccc1 + [OH] (hydroxyl radical),469
C-H,[CH2]S(=O)(=O)COc1cccc(O)c1 + [H] (hydrogen atom),440
C-H,CS(=O)(=O)[CH]Oc1cccc(O)c1 + [H] (hydrogen atom),405
C-H,CS(=O)(=O)COc1[c]ccc(O)c1 + [H] (hydrogen atom),478
C-H,CS(=O)(=O)COc1c[c]cc(O)c1 + [H] (hydrogen atom),473
C-H,CS(=O)(=O)COc1cc[c]c(O)c1 + [H] (hydrogen atom),480
O-H,CS(=O)(=O)COc1cccc([O])c1 + [H] (hydrogen atom),370
C-H,CS(=O)(=O)COc1[c]c(O)ccc1 + [H] (hydrogen atom),478

### CS(=O)(=O)COc1cccc(S(C)(=O)=O)c1

bond,radicals formed,enthalpy of homolysis (kJ/mol)
C-S,[CH3] (methyl radical) + CS(=O)(=O)c1cccc(OC[S](=O)=O)c1,301
C-S,C[S](=O)=O + [CH2]Oc1cccc(S(C)(=O)=O)c1,278
C-O,[CH2]S(C)(=O)=O + CS(=O)(=O)c1cccc([O])c1,287
C-O,CS(=O)(=O)C[O] + CS(=O)(=O)c1c[c]ccc1,431
C-S,CS(=O)(=O)COc1c[c]ccc1 + C[S](=O)=O,349
C-S,CS(=O)(=O)COc1cccc([S](=O)=O)c1 + [CH3] (methyl radical),304
C-H,[CH2]S(=O)(=O)COc1cccc(S(C)(=O)=O)c1 + [H] (hydrogen atom),439
C-H,CS(=O)(=O)[CH]Oc1cccc(S(C)(=O)=O)c1 + [H] (hydrogen atom),410
C-H,CS(=O)(=O)COc1[c]ccc(S(C)(=O)=O)c1 + [H] (hydrogen atom),477
C-H,CS(=O)(=O)COc1c[c]cc(S(C)(=O)=O)c1 + [H] (hydrogen atom),474
C-H,CS(=O)(=O)COc1cc[c]c(S(C)(=O)=O)c1 + [H] (hydrogen atom),486
C-H,[CH2]S(=O)(=O)c1cccc(OCS(C)(=O)=O)c1 + [H] (hydrogen atom),437
C-H,CS(=O)(=O)COc1[c]c(S(C)(=O)=O)ccc1 + [H] (hydrogen atom),475

### CS(=O)(=O)COc1cccc([N+](=O)[O-])c1

bond,radicals formed,enthalpy of homolysis (kJ/mol)
C-S,[CH3] (methyl radical) + O=[N+]([O-])c1cccc(OC[S](=O)=O)c1,302
C-S,C[S](=O)=O + [CH2]Oc1cccc([N+](=O)[O-])c1,275
C-O,[CH2]S(C)(=O)=O + [O]c1cccc([N+](=O)[O-])c1,284
C-O,CS(=O)(=O)C[O] + O=[N+]([O-])c1c[c]ccc1,427
C-H,[CH2]S(=O)(=O)COc1cccc([N+](=O)[O-])c1 + [H] (hydrogen atom),439
C-H,CS(=O)(=O)[CH]Oc1cccc([N+](=O)[O-])c1 + [H] (hydrogen atom),408
C-H,CS(=O)(=O)COc1[c]ccc([N+](=O)[O-])c1 + [H] (hydrogen atom),475
C-H,CS(=O)(=O)COc1c[c]cc([N+](=O)[O-])c1 + [H] (hydrogen atom),475
C-H,CS(=O)(=O)COc1cc[c]c([N+](=O)[O-])c1 + [H] (hydrogen atom),487
C-H,CS(=O)(=O)COc1[c]c([N+](=O)[O-])ccc1 + [H] (hydrogen atom),489
C-N,CS(=O)(=O)COc1c[c]ccc1 + O=[N+][O-],305